# Calculated vibrations (isolated molecules, harmonic)

## C#C[C@@H](C=C)C[C@@H](C=C)[N+](=O)[O-], C9H11NO2

Frequencies (harmonic, cm-1): 32, 39, 65, 74, 88, 140, 156, 205, 231, 270, 299, 320, 390, 417, 522, 530, 610, 635, 654, 660, 662, 741, 788, 823, 901, 933, 953, 963, 990, 997, 1017, 1021, 1054, 1111, 1143, 1157, 1241, 1266, 1304, 1316, 1325, 1350, 1368, 1380, 1406, 1449, 1466, 1493, 1612, 1694, 1694, 2174, 3026, 3054, 3110, 3136, 3150, 3151, 3162, 3178, 3246, 3249, 3460
Zero-point energy: 114.4 kcal/mol
Entropy at 298.15 K (vibrations below 60 cm^-1 counted as 60): 477.0 J/(mol K)
Rotational constants (GHz): 1.355, 0.558, 0.513

## C#C[C@@H](C=C)C[C@H](C=C)[N+](=O)[O-], C9H11NO2

Frequencies (harmonic, cm-1): 31, 39, 58, 80, 86, 117, 165, 201, 233, 289, 302, 339, 392, 420, 522, 527, 610, 622, 652, 661, 672, 701, 781, 822, 890, 947, 952, 961, 995, 1002, 1018, 1019, 1049, 1115, 1131, 1180, 1222, 1275, 1311, 1319, 1325, 1337, 1368, 1387, 1405, 1449, 1465, 1475, 1613, 1693, 1695, 2175, 3017, 3062, 3115, 3131, 3151, 3151, 3162, 3176, 3247, 3249, 3460
Zero-point energy: 114.4 kcal/mol
Entropy at 298.15 K (vibrations below 60 cm^-1 counted as 60): 477.3 J/(mol K)
Rotational constants (GHz): 1.327, 0.571, 0.549